**Conformers of CSCC(=O)c1ccco1, computed (gas phase, atoms numbered as in the SMILES, hydrogens last, ±0.4 kJ/mol)**

conformer  shape                                                relative energy (kJ/mol)
1          C1-S2-C3-C4 -68°; S2-C3-C4-O5 95°; C3-C4-C6-C7 174°  0.00
2          C1-S2-C3-C4 -66°; S2-C3-C4-O5 96°; C3-C4-C6-C7 -2°   5.66
3          C1-S2-C3-C4 -67°; S2-C3-C4-O5 4°; C3-C4-C6-C7 -180°  8.59
4          C1-S2-C3-C4 74°; S2-C3-C4-O5 85°; C3-C4-C6-C7 170°   9.17
5          C1-S2-C3-C4 180°; S2-C3-C4-O5 1°; C3-C4-C6-C7 180°   12.51